Deprotonation enthalpies of N#CC1CCC(SCC=O)C1S(N)(=O)=O (calculated, isolated molecules, 298.15 K, ±3 kJ/mol)

ion formed	atom	deprotonation enthalpy (kJ/mol)
N#CC1CCC(SCC=O)C1S([NH-])(=O)=O	N	1367.1
N#CC1CCC(S[CH-]C=O)C1S(N)(=O)=O	C	1380.7
N#CC1CCC(SCC=O)[C-]1S(N)(=O)=O	C	1444.1
N#C[C-]1CCC(SCC=O)C1S(N)(=O)=O	C	1454.1